Geometry (calculated, gas phase, Å, at the energy minimum)

C[Si](C)(C)[C@H]1C(=O)N[C@@H]1[C@@H]1CO1, C8H15NO2Si

Rotational constants (GHz): 1.113, 0.586, 0.453

27
C8H15NO2Si
C -0.98 0.01 -2.27
H -1.18 -2.98 -0.86
H -1.83 -0.06 2.77
C -0.78 -2.23 -0.18
C -1.03 0.49 3.24
H -0.71 0.14 4.21
H -1.27 1.04 0.64
H -1.82 0.47 -1.75
H 2.28 -2.15 -1.34
C 1.29 1.66 -0.47
C 0.81 0.34 0.15
H 0.06 3.33 0.16
N 0.36 2.37 0.24
C 1.61 -1.61 -2.02
H 2.18 -0.81 -2.48
O -1.12 1.91 3.11
H -0.14 -2.74 0.54
C -0.22 1.21 0.91
H -1.39 -0.68 -3.01
Si 0.15 -0.90 -1.10
H 1.56 -0.12 0.81
H 1.29 -2.31 -2.79
C -0.09 1.23 2.40
H 0.91 1.42 2.77
H -1.62 -1.81 0.38
O 2.12 1.97 -1.28
H -0.44 0.79 -2.80

C[Si](C)(C[C@H](O)[C@H]1CCSC1)c1cccc(C=O)c1, C15H22O2SSi

Rotational constants (GHz): 0.515, 0.158, 0.138

41
C15H22O2SSi
H 2.15 2.66 -1.61
H 1.74 1.45 -2.83
C -1.70 3.72 3.50
O 1.31 -1.32 -0.56
C -1.09 2.72 -1.78
H -0.49 -0.50 -2.37
C -0.37 -3.76 0.33
H -0.29 -2.61 -2.86
C -0.66 -0.24 -1.32
C 1.18 1.35 3.02
H -1.74 -0.18 -1.18
C -0.31 -3.34 -2.06
C -0.73 -2.72 -0.72
C 1.07 -4.00 -1.90
H -1.53 3.13 0.92
H -1.14 2.57 -2.86
H 1.84 0.49 1.17
H 1.15 -4.91 -2.50
H -0.75 3.74 -1.60
H 0.29 2.36 4.70
H -2.42 4.18 2.80
C 1.77 1.65 -1.75
H -2.10 2.63 -1.39
C 0.15 1.77 0.84
H 2.47 0.95 -1.30
H 1.94 0.86 3.60
C -0.71 2.82 2.87
C -0.11 -1.34 -0.43
H -0.29 -3.33 1.33
H -1.04 -4.10 -2.32
Si 0.07 1.47 -1.01
H -0.38 -1.10 0.61
H -1.10 -4.56 0.36
H -1.81 -2.57 -0.71
H 1.66 -2.11 -0.13
C -0.76 2.62 1.49
S 1.26 -4.44 -0.13
C 1.12 1.15 1.64
O -1.75 3.96 4.69
H 1.87 -3.32 -2.17
C 0.26 2.19 3.64

C[Si](C)(C[C@H](O)[C@@H]1CCSC1)c1cccc(C=O)c1, C15H22O2SSi

Rotational constants (GHz): 0.365, 0.246, 0.191

41
C15H22O2SSi
H 0.40 3.82 -0.67
H 3.22 2.60 -1.36
H -0.21 2.23 1.78
H 2.55 1.93 -2.85
H 0.44 -4.58 -2.55
H -2.62 -1.08 -3.22
C 0.25 -0.05 -1.68
O 2.09 -3.90 -1.62
C 2.70 1.75 -1.79
H 3.35 0.88 -1.69
H 0.54 -1.41 1.22
H 0.87 0.25 3.42
C -1.03 -0.01 -2.26
H -1.43 -3.26 -3.13
C -0.89 0.23 1.56
H -2.62 -0.93 4.23
H -0.22 3.16 -2.18
C -1.64 -1.14 -2.78
H -1.15 -1.84 0.99
C 0.30 -2.43 -2.17
O 0.68 1.17 3.22
H -2.94 -0.10 2.06
H -1.56 0.94 -2.31
C -0.05 2.94 -1.12
H 1.89 -1.39 -1.22
H -1.02 2.79 -0.65
C -0.46 -1.23 1.59
C 1.00 -3.74 -2.11
H -1.27 0.17 4.56
H 1.92 0.19 1.01
C -1.74 -0.46 3.81
H -1.24 0.46 0.55
S -0.54 -1.76 3.33
C -0.97 -2.36 -2.73
C -2.06 0.33 2.54
H -2.29 1.37 2.78
C 0.23 1.24 1.87
Si 1.07 1.46 -0.92
C 0.90 -1.29 -1.65
H 2.14 1.90 1.22
C 1.42 1.15 0.90

O=S(=O)(CCCC[C@H]1CCCC[C@H]2N[C@H]12)c1ccc(S)nc1, C16H24N2O2S2

Rotational constants (GHz): 0.367, 0.149, 0.115

46
C16H24N2O2S2
H -1.13 -1.73 -1.60
H 1.50 1.41 3.51
H 0.24 3.70 0.74
C -1.51 2.45 0.69
C 0.81 -2.65 -1.60
C 0.34 -0.16 -1.68
H 2.90 -1.87 0.98
C 0.68 -0.66 3.01
C -0.82 3.83 0.52
H -1.81 5.18 -0.90
H 1.32 0.05 -1.24
N -0.35 3.08 -3.06
O 0.84 -5.45 1.18
H -1.11 -1.61 3.75
H -0.70 -3.69 2.42
H -0.24 -1.51 -0.11
C -1.14 3.37 -1.85
C -0.60 0.99 -1.34
H -0.93 2.56 -3.70
C 0.49 -3.98 -0.93
H -1.25 0.32 0.62
H 0.83 2.61 -1.37
O 2.81 -4.28 0.21
S 1.42 -4.30 0.55
H -1.64 2.30 1.76
H -2.51 2.47 0.26
H 1.85 -2.37 -1.38
H 0.77 -2.78 -2.68
H 0.26 1.21 0.62
N 1.78 -0.71 2.27
C -0.75 1.19 0.19
C -0.12 2.33 -1.81
C 1.12 -2.91 1.58
H 0.48 -0.19 -2.76
H -0.07 5.08 -1.11
H -1.59 0.79 -1.77
H -1.21 4.50 1.28
H 0.77 -4.84 -1.55
C -0.02 -2.85 2.38
H -0.56 -4.08 -0.67
C -0.14 -1.52 -1.20
H -2.15 2.98 -1.89
C 1.99 -1.83 1.57
C -0.25 -1.70 3.11
C -0.96 4.50 -0.88
S 0.37 0.81 3.92

O=S(=O)(CCCC[C@H]1CCCC[C@@H]2N[C@H]12)c1ccc(S)nc1, C16H24N2O2S2

Rotational constants (GHz): 0.360, 0.085, 0.073

46
C16H24N2O2S2
C 0.37 -0.51 -1.66
H -1.51 -3.64 3.56
C -0.16 -0.73 2.21
H 1.28 -1.10 -1.72
H -2.36 -2.20 3.07
H -1.43 -0.24 -2.87
H 1.45 -1.03 0.81
H 0.78 0.06 5.48
H -2.13 -2.39 5.50
C 0.62 -0.05 3.31
H 0.66 -2.59 2.91
O 1.55 -1.28 -4.38
H -0.48 -2.77 1.59
C 1.82 1.63 -4.15
S 0.27 -0.62 -4.42
H -0.05 5.75 -5.28
H -1.27 -0.20 -0.29
C -1.42 -2.56 3.50
N -0.24 3.29 -5.05
H -0.65 -1.84 -0.32
H -0.80 -1.90 -2.86
N 0.13 1.26 3.77
H -2.03 -0.06 4.31
C -0.29 -2.22 2.52
H -1.15 -0.28 2.18
H 2.61 0.96 -3.83
H 0.66 0.54 -1.70
C 0.07 0.09 4.67
H -1.37 1.58 -5.28
O -0.69 -0.95 -5.43
H 1.70 -0.17 3.24
H -1.58 -0.15 6.00
S 1.18 5.52 -4.81
C 0.95 3.78 -4.70
C 2.01 2.99 -4.25
C 0.52 -0.46 0.86
H -0.39 -2.40 5.39
C -0.52 -0.84 -2.85
C -1.29 -0.48 5.00
C -0.41 1.97 -4.96
C -1.30 -2.00 4.92
H 2.96 3.45 -3.99
H 0.79 0.60 0.82
C -0.35 -0.79 -0.34
C 0.58 1.11 -4.51
H 0.91 1.85 4.04

CO[SiH2]N, CH7NOSi

Rotational constants (GHz): 11.736, 3.838, 3.242

11
CH7NOSi
H -0.66 1.58 -0.92
H -2.37 -0.16 -0.58
C 0.75 0.28 1.52
H 1.51 -0.34 1.03
O -0.54 -0.03 1.04
H 0.77 0.09 2.59
H 0.75 -0.43 -2.11
H -0.18 -1.76 -1.73
N -0.08 -0.76 -1.66
H 1.00 1.33 1.35
Si -0.94 0.19 -0.53